# Isomers, computed (gas phase, 298.15 K, from a machine-learned potential, ±0.2 kcal/mol)

## C3H7FO3

| isomer | relative enthalpy (kcal/mol) |
| --- | --- |
| OC[C@H](O)[C@H](O)F | 0.0 |
| OC[C@H](O)[C@@H](O)F | 1.5 |

## C15H16N2

| isomer | relative enthalpy (kcal/mol) |
| --- | --- |
| C[C@H](c1ccncc1)[C@@H]1CCc2ncccc21 | 0.0 |
| C[C@H](c1ccncc1)[C@H]1CCc2ncccc21 | 0.2 |